## Bond strengths of Cc1cccc(CCC(F)(F)F)c1, computed (isolated molecules, 298.15 K, from a machine-learned potential, ±2 kJ/mol)

bond	radicals formed	bond dissociation enthalpy (kJ/mol)
C-C	methyl radical, [CH3] + FC(F)(F)CCc1c[c]ccc1	432
C-C	Cc1c[c]ccc1 + [CH2]CC(F)(F)F	433
C-C	[CH2]c1cccc(C)c1 + [CH2]C(F)(F)F	339
C-C	[CH2]Cc1cccc(C)c1 + F[C](F)F	427
C-F	Cc1cccc(CC[C](F)F)c1 + fluorine atom, [F]	534
C-H	[CH2]c1cccc(CCC(F)(F)F)c1 + hydrogen atom, [H]	375
C-H	Cc1[c]ccc(CCC(F)(F)F)c1 + hydrogen atom, [H]	472
C-H	Cc1c[c]cc(CCC(F)(F)F)c1 + hydrogen atom, [H]	471
C-H	Cc1cc[c]c(CCC(F)(F)F)c1 + hydrogen atom, [H]	473
C-H	Cc1cccc([CH]CC(F)(F)F)c1 + hydrogen atom, [H]	372
C-H	Cc1cccc(C[CH]C(F)(F)F)c1 + hydrogen atom, [H]	429
C-H	Cc1[c]c(CCC(F)(F)F)ccc1 + hydrogen atom, [H]	471